# Enthalpies of homolysis (calculated, isolated molecules, 298.15 K, from a machine-learned potential, ±1.9 kJ/mol)

## c1cc(C2CC2)no1

bond	radicals formed	enthalpy of homolysis (kJ/mol)
C-C	[c]1ccon1 + [CH]1CC1	497
C-H	[c]1cc(C2CC2)no1 + hydrogen atom, [H]	494
C-H	[c]1conc1C1CC1 + hydrogen atom, [H]	506
C-H	c1cc([C]2CC2)no1 + hydrogen atom, [H]	427
C-H	[CH]1CC1c1ccon1 + hydrogen atom, [H]	456

## c1cc(C2CCC2)on1

bond	radicals formed	enthalpy of homolysis (kJ/mol)
C-C	[c]1ccno1 + [CH]1CCC1	474
C-H	[c]1cc(C2CCC2)on1 + hydrogen atom, [H]	487
C-H	[c]1cnoc1C1CCC1 + hydrogen atom, [H]	507
C-H	c1cc([C]2CCC2)on1 + hydrogen atom, [H]	366
C-H	[CH]1CCC1c1ccno1 + hydrogen atom, [H]	423
C-H	[CH]1CC(c2ccno2)C1 + hydrogen atom, [H]	421

## c1cc(C2CO2)on1

bond	radicals formed	enthalpy of homolysis (kJ/mol)
C-C	[c]1ccno1 + [CH]1CO1	483
C-H	[c]1cc(C2CO2)on1 + hydrogen atom, [H]	489
C-H	[c]1cnoc1C1CO1 + hydrogen atom, [H]	512
C-H	c1cc([C]2CO2)on1 + hydrogen atom, [H]	410
C-H	[CH]1OC1c1ccno1 + hydrogen atom, [H]	436